# Geometry and vibrations of NCn1nnnc1C(N)=O, C3H6N6O, computed (isolated molecules, Å, at the energy minimum)

16
NCn1nnnc1C(N)=O
N 1.752 -1.542 0.613
C 0.677 -1.011 1.378
N 0.214 0.337 0.971
N 0.460 1.408 1.737
N -0.036 2.438 1.127
N -0.609 2.067 -0.038
C -0.442 0.762 -0.118
C -0.885 -0.101 -1.240
N -1.633 0.550 -2.147
O -0.578 -1.281 -1.297
H 2.573 -0.957 0.642
H 1.466 -1.704 -0.342
H -0.181 -1.671 1.302
H 0.963 -0.886 2.417
H -1.801 1.535 -2.041
H -1.940 0.056 -2.963

Harmonic vibrations (cm^-1): 65, 105, 156, 186, 195, 292, 345, 391, 422, 471, 521, 595, 668, 686, 716, 734, 803, 839, 907, 1024, 1091, 1115, 1148, 1172, 1212, 1260, 1305, 1372, 1412, 1420, 1476, 1497, 1560, 1629, 1665, 1764, 3110, 3174, 3531, 3591, 3630, 3736
Zero-point energy: 75.8 kcal/mol
Entropy at 298.15 K (vibrations below 60 cm^-1 counted as 60): 391.0 J/(mol K)
Rotational constants (GHz): 1.735, 1.514, 0.850